## Geometry, computed (isolated molecules, Å, at the energy minimum)

### CN(C)c1ccc(C(N)=O)nn1, C7H10N4O

22
C7H10N4O
C -2.1310 1.9516 1.0097
N -1.2629 0.8521 1.3735
C -1.7069 -0.0198 2.4478
C -0.3974 0.3542 0.4440
C -0.1025 1.0501 -0.7531
C 0.8210 0.4942 -1.5936
C 1.3955 -0.7233 -1.2136
C 2.4154 -1.3753 -2.0947
N 2.8823 -2.5526 -1.6332
O 2.7699 -0.8542 -3.1386
N 1.0631 -1.3502 -0.0953
N 0.1662 -0.8311 0.7326
H -2.8183 1.6923 0.1980
H -1.5518 2.8234 0.7104
H -2.7168 2.2278 1.8810
H -2.4068 -0.7812 2.0925
H -2.1957 0.5919 3.2013
H -0.8552 -0.5264 2.8870
H -0.5890 1.9806 -0.9974
H 1.1152 0.9483 -2.5280
H 3.5690 -3.0455 -2.1709
H 2.5367 -2.9068 -0.7595

Rotational constants (GHz): 2.728, 0.501, 0.426

### CN(C)c1ccc(Cc2ccccc2)nn1, C13H15N3

31
C13H15N3
C -1.5117 4.0286 -0.5250
N -0.1332 3.6146 -0.3705
C 0.6711 4.3922 0.5562
C 0.1652 2.2802 -0.5091
C -0.7127 1.3846 -1.1633
C -0.2970 0.0899 -1.2994
C 0.9591 -0.2701 -0.7865
C 1.4736 -1.6797 -0.8775
C 0.6779 -2.6270 -0.0123
C 0.6392 -2.4414 1.3715
C -0.0965 -3.2990 2.1782
C -0.8083 -4.3545 1.6131
C -0.7780 -4.5449 0.2380
C -0.0381 -3.6834 -0.5685
N 1.7275 0.6057 -0.1560
N 1.3331 1.8727 -0.0054
H -1.5664 5.1016 -0.3657
H -2.1825 3.5382 0.1897
H -1.8702 3.8270 -1.5330
H 0.4542 5.4452 0.3941
H 0.4580 4.1371 1.5995
H 1.7229 4.2047 0.3748
H -1.6720 1.7035 -1.5389
H -0.9214 -0.6517 -1.7796
H 2.5168 -1.6650 -0.5641
H 1.4382 -2.0222 -1.9131
H 1.1875 -1.6172 1.8102
H -0.1159 -3.1469 3.2484
H -1.3802 -5.0221 2.2421
H -1.3263 -5.3630 -0.2081
H -0.0136 -3.8378 -1.6399

Rotational constants (GHz): 1.340, 0.238, 0.236

### CN(C)c1ccc(F)nn1, C6H8FN3

18
C6H8FN3
C -0.9573 -1.8518 0.4033
N -1.0911 -0.4318 0.1517
C -2.1256 0.2547 0.9077
C 0.0413 0.2838 -0.1581
C 1.2097 -0.3508 -0.6510
C 2.2689 0.4437 -0.9866
C 2.0926 1.8162 -0.8008
F 3.0975 2.6358 -1.1142
N 1.0215 2.3760 -0.3265
N -0.0209 1.6053 0.0141
H -0.3025 -2.0708 1.2542
H -0.5752 -2.3696 -0.4741
H -1.9430 -2.2553 0.6155
H -2.3670 1.1974 0.4304
H -1.8108 0.4676 1.9340
H -3.0076 -0.3803 0.9270
H 1.2707 -1.4215 -0.7583
H 3.1988 0.0514 -1.3682

Rotational constants (GHz): 3.600, 0.832, 0.684